Reaction energies, computed (isolated molecules, 298.15 K, from a machine-learned potential, ±0.04 eV)

reaction: type | heat of reaction (eV) | ΔG (eV)
- N#CC(N)(Cc1ccc(Cl)cc1)C(=O)O + C ⇌ CC#N + NC(Cc1ccc(Cl)cc1)C(=O)O: exchange of groups with methane | -0.134 | -0.194
- N#CC(N)(Cc1ccc(Cl)cc1)C(=O)O + CN ⇌ CNC(=O)C(N)(C#N)Cc1ccc(Cl)cc1 + O: condensation of the acid with methylamine | -0.494 | -0.471
- N#CC(N)(Cc1ccc(Cl)cc1)C(=O)O + O ⇌ NC(=O)C(N)(Cc1ccc(Cl)cc1)C(=O)O: addition of water to the C≡N bond | -1.231 | -0.699
- N#CC(N)(Cc1ccc(Cl)cc1)C(=O)O + CO ⇌ COC(=O)C(N)(C#N)Cc1ccc(Cl)cc1 + O: esterification with methanol | -0.257 | -0.218
- O=S(=O)(NCCO)c1cccc(S)c1 + ClCl ⇌ O=S(=O)(NCCO)c1cccc(S)c1Cl + Cl: chlorination of the aromatic ring | -1.120 | -1.090
- O=S(=O)(NCCO)c1cccc(S)c1 + C ⇌ CCO + CNS(=O)(=O)c1cccc(S)c1: exchange of groups with methane | 0.247 | 0.100
- O=S(=O)(NCCO)c1cccc(S)c1 + O[N+](=O)[O-] ⇌ O=[N+]([O-])c1cc(S)cc(S(=O)(=O)NCCO)c1 + O: nitration of the aromatic ring with nitric acid | -1.209 | -1.171
- O=S(=O)(NCCO)c1cccc(S)c1 + C ⇌ CCNS(=O)(=O)c1cccc(S)c1 + CO: exchange of groups with methane | 0.294 | 0.158
- NC(CO)C(=O)NCc1ccc([N+](=O)[O-])cc1 ⇌ NC(C=O)C(=O)NCc1ccc([N+](=O)[O-])cc1 + [H][H]: loss of hydrogen from the alcohol | 0.808 | 0.411
- NC(CO)C(=O)NCc1ccc([N+](=O)[O-])cc1 + 3 [H][H] ⇌ Nc1ccc(CNC(=O)C(N)CO)cc1 + 2 O: reduction of the nitro group with hydrogen | -4.748 | -4.617
- NC(CO)C(=O)NCc1ccc([N+](=O)[O-])cc1 + C ⇌ CC(=O)NCc1ccc([N+](=O)[O-])cc1 + NCCO: exchange of groups with methane | 0.335 | 0.160
- NC(CO)C(=O)NCc1ccc([N+](=O)[O-])cc1 + ClCl ⇌ NC(CO)C(=O)NCc1ccc([N+](=O)[O-])c(Cl)c1 + Cl: chlorination of the aromatic ring | -0.969 | -0.945